**Isomers, computed (isolated molecules, 298.15 K)**

C6H11NO3 (±0.5 kcal/mol)

isomer	enthalpy above the lowest of these (kcal/mol)
C=CCOC(=O)[C@H](N)OC	8.7
N[C@H](O)C(=O)OCC1CC1	1.0
C=C[C@H](N)C(=O)OCCO	0.5
N[C@H](C(=O)OCO)C1CC1	0.0

C11H12O (±0.5 kcal/mol)

isomer	enthalpy above the lowest of these (kcal/mol)
C#CCOCCc1ccccc1	39.0
C#CCOCc1ccc(C)cc1	37.4
C#CCCOCc1ccccc1	37.1
CC#CCOCc1ccccc1	35.4
C#CCCc1ccc(OC)cc1	34.3
C#CCCCOc1ccccc1	33.0
C#CC[C@H](O)Cc1ccccc1	23.7
C=C[C@H](C=O)Cc1ccccc1	5.4
C1=C[C@H](Cc2ccccc2)CO1	5.3
Cc1ccc([C@H]2C=COC2)cc1	3.0
O=C1CC[C@H]1Cc1ccccc1	1.3
Cc1ccc([C@H]2CCC2=O)cc1	0.0

C7H13NO2 (±0.5 kcal/mol)

isomer	enthalpy above the lowest of these (kcal/mol)
C[C@H](CCC1CC1)[N+](=O)[O-]	91.7
C#CCCOCOCCN	79.0
COCCN(C)/C=C/C=O	51.5
O[C@H]1CC[C@@H]2OCNC[C@@H]12	30.5
CC(=O)C/C=C(\O)CCN	25.8
CCN1CC[C@H](C(=O)O)C1	10.3
CC(=O)O[C@H]1CCCCN1	4.0
CC(C)CC(=O)CC(N)=O	0.0

C13H16FN3O2 (±0.3 kcal/mol)

isomer	enthalpy above the lowest of these (kcal/mol)
O=[N+]([O-])c1cc(F)cc(/N=C\[C@H]2CCCCCN2)c1	3.7
O=[N+]([O-])c1cc(F)cc(/N=C/[C@H]2CCCCCN2)c1	0.0

C12H14ClN7O3S (±1 kcal/mol)

isomer	enthalpy above the lowest of these (kcal/mol)
O=C(c1n[nH]nc1NO)c1ncnn1/C(Cl)=C/[C@]1(O)CCCSC1	50.3
N/C=C\[C@]1(Cl)c2nc(N)ccc2C[C@]1(Oc1cn[nH]n1)S(N)(=O)=O	0.2
O=S(=O)(NCc1cc(NCCl)c2[nH]nnc2c1)c1cn(CO)cn1	0.0

C10H12O2 (±0.5 kcal/mol)

isomer	enthalpy above the lowest of these (kcal/mol)
c1cc([C@H]2CO2)oc1C1CCC1	77.5
CC(=O)Cc1ccc(C2CC2)o1	48.7
OCCc1cccc([C@H]2CO2)c1	47.1
CC(=O)c1ccc(C2CCC2)o1	44.9
C=CCc1ccc(CC(C)=O)o1	43.5
C=C(C)c1ccc(CC(C)=O)o1	36.8
COCc1cccc(C(C)=O)c1	28.5
COc1ccc(CC(C)=O)cc1	26.5
COc1cccc(CC(C)=O)c1	25.7
CCc1cccc(OC(C)=O)c1	8.7
CCc1ccc(CC(=O)O)cc1	0.2
CCc1cccc(CC(=O)O)c1	0.0